Conformers (calculated, isolated molecules, atoms numbered as in the SMILES, hydrogens last, ±0.1 kcal/mol)

**C#CC[C@H](C(=C)C)c1ccccc1**

conformer	shape	energy above the lowest (kcal/mol)
1	C2-C3-C4-C5 -173°; C3-C4-C5-C6 -10°; C3-C4-C8-C9 -101°	0.00
2	C2-C3-C4-C5 -65°; C3-C4-C5-C6 -10°; C3-C4-C8-C9 -109°	0.36
3	C2-C3-C4-C5 71°; C3-C4-C5-C6 -7°; C3-C4-C8-C9 -92°	0.93
4	C2-C3-C4-C5 -174°; C3-C4-C5-C6 -108°; C3-C4-C8-C9 -151°	1.78
5	C2-C3-C4-C5 48°; C3-C4-C5-C6 -126°; C3-C4-C8-C9 -140°	1.79

**C#CC[C@H](C(C)=O)c1ccccc1**

conformer	shape	energy above the lowest (kcal/mol)
1	C2-C3-C4-C5 -174°; C3-C4-C5-C6 170°; C3-C4-C8-C9 -111°	0.00
2	C2-C3-C4-C5 -68°; C3-C4-C5-C6 151°; C3-C4-C8-C9 -113°	0.15
3	C2-C3-C4-C5 -59°; C3-C4-C5-C6 -45°; C3-C4-C8-C9 16°	1.83
4	C2-C3-C4-C5 71°; C3-C4-C5-C6 -179°; C3-C4-C8-C9 -100°	2.10
5	C2-C3-C4-C5 54°; C3-C4-C5-C6 -103°; C3-C4-C8-C9 -160°	2.62